## Conformers of COCC/C=C/C#N, calculated (isolated molecules, atoms numbered as in the SMILES, hydrogens last, ±0.4 kJ/mol)

{"conformer": "1", "shape": "C1-O2-C3-C4 -178°; O2-C3-C4-C5 63°; C3-C4-C5-C6 122°", "energy_above_the_lowest_kj_per_mol": 0.00}
{"conformer": "2", "shape": "C1-O2-C3-C4 -178°; O2-C3-C4-C5 64°; C3-C4-C5-C6 -119°", "energy_above_the_lowest_kj_per_mol": 1.56}
{"conformer": "3", "shape": "C1-O2-C3-C4 177°; O2-C3-C4-C5 68°; C3-C4-C5-C6 -8°", "energy_above_the_lowest_kj_per_mol": 2.10}
{"conformer": "4", "shape": "C1-O2-C3-C4 -179°; O2-C3-C4-C5 -177°; C3-C4-C5-C6 -118°", "energy_above_the_lowest_kj_per_mol": 2.40}
{"conformer": "5", "shape": "C1-O2-C3-C4 -180°; O2-C3-C4-C5 180°; C3-C4-C5-C6 0°", "energy_above_the_lowest_kj_per_mol": 4.18}